Reaction enthalpies from bond strengths (computed, isolated molecules, 298.15 K, bond dissociation enthalpies in kJ/mol, ±2 kJ/mol)

CC(C[N+](=O)[O-])OO + [H][H] -> O + CC(O)C[N+](=O)[O-]
Broken: O-O in CC(C[N+](=O)[O-])OO 196, H-H in [H][H] 435
Formed: O-H in O 496, O-H in CC(O)C[N+](=O)[O-] 455
ΔH = 631 - 951 = -320 kJ/mol

C=Cc1c[nH]c(N)n1 + C -> Cc1c[nH]c(N)n1 + C=C
Broken: C-C in C=Cc1c[nH]c(N)n1 517, C-H in C 438
Formed: C-C in Cc1c[nH]c(N)n1 460, C-H in C=C 462
ΔH = 955 - 922 = 33 kJ/mol